# Deprotonation enthalpies, computed (gas phase, 298.15 K, machine-learned potential, ±0.5 kcal/mol)

## C=Cc1cc(O)no1

| ion formed | atom | deprotonation enthalpy (kcal/mol) |
| --- | --- | --- |
| C=Cc1cc([O-])no1 | O | 342.9 |

## CC(=O)c1cc(N)on1

| ion formed | atom | deprotonation enthalpy (kcal/mol) |
| --- | --- | --- |
| CC(=O)c1cc([NH-])on1 | N | 346.0 |
| [CH2-]C(=O)c1cc(N)on1 | C | 361.7 |

## CC(C)c1cc(N)no1

| ion formed | atom | deprotonation enthalpy (kcal/mol) |
| --- | --- | --- |
| CC(C)c1cc([NH-])no1 | N | 364.5 |